Tautomers (computed, gas phase, 298.15 K, machine-learned potential, ±3 kJ/mol)

| tautomer A | tautomer B | ΔH (A to B) (kJ/mol) | ΔG (A to B) (kJ/mol) |
| --- | --- | --- | --- |
| C=CCNc1cccc(C(=C)O)c1 | C=CCNc1cccc(C(C)=O)c1 | -54 | -56 |
| C=CCNc1cccc(C(=N)O)c1 | C=CCNc1cccc(C(N)=O)c1 | -49 | -50 |
| C=CCNc1cccc(OC(=C)O)c1 | C=CCNc1cccc(OC(C)=O)c1 | -102 | -103 |
| C=Cc1cccc(NC=C(O)OC)c1 | C=Cc1cccc(NCC(=O)OC)c1 | -109 | -108 |
| C=Cc1cccc(N=CC(O)OC)c1 | C=Cc1cccc(NCC(=O)OC)c1 | -91 | -92 |